Geometry and vibrations, computed (gas phase, Å, at the energy minimum):

**C[C@@H](O)[C@@H](O)C(N)=O, C4H9NO3**

Harmonic vibrations (cm^-1): 73, 91, 216, 249, 266, 312, 335, 363, 397, 458, 482, 518, 564, 609, 674, 736, 880, 896, 974, 1068, 1123, 1133, 1152, 1180, 1249, 1294, 1333, 1358, 1401, 1410, 1418, 1479, 1498, 1507, 1622, 1755, 2974, 3030, 3073, 3115, 3157, 3559, 3653, 3710, 3827
Zero-point energy: 372 kJ/mol
Entropy at 298.15 K (vibrations below 60 cm^-1 counted as 60): 380.4 J/(mol K)
Rotational constants (GHz): 3.063, 1.693, 1.149

17
C[C@@H](O)[C@@H](O)C(N)=O C4H9NO3
C -0.31 0.53 -2.05
C 0.06 -0.26 -0.81
O 1.46 -0.54 -0.78
C -0.35 0.49 0.46
O -1.69 0.90 0.36
C -0.21 -0.35 1.73
N 0.98 -0.95 1.94
O -1.15 -0.41 2.51
H -0.01 -0.03 -2.94
H -1.38 0.72 -2.08
H 0.21 1.49 -2.05
H -0.44 -1.23 -0.82
H 1.92 0.22 -1.14
H 0.31 1.36 0.56
H -2.09 0.63 1.20
H 1.63 -1.00 1.18
H 1.06 -1.56 2.73

**C[C@@H](O)[C@H](O)C(N)=O, C4H9NO3**

Harmonic vibrations (cm^-1): 76, 109, 208, 236, 256, 266, 326, 371, 402, 444, 488, 506, 557, 620, 665, 730, 846, 887, 978, 1079, 1120, 1126, 1133, 1170, 1245, 1291, 1336, 1366, 1389, 1417, 1429, 1487, 1503, 1508, 1631, 1758, 3024, 3040, 3045, 3116, 3139, 3570, 3665, 3716, 3851
Zero-point energy: 372 kJ/mol
Entropy at 298.15 K (vibrations below 60 cm^-1 counted as 60): 380.3 J/(mol K)
Rotational constants (GHz): 2.633, 1.843, 1.424

17
C[C@@H](O)[C@H](O)C(N)=O C4H9NO3
C 0.44 -1.62 0.16
C -0.69 -0.76 -0.37
O -1.67 -0.49 0.64
C -0.22 0.60 -0.88
O 0.53 0.40 -2.05
C 0.64 1.36 0.12
N 0.08 1.62 1.32
O 1.76 1.73 -0.20
H 1.19 -1.76 -0.62
H 0.91 -1.16 1.03
H 0.06 -2.61 0.45
H -1.17 -1.25 -1.22
H -1.98 -1.32 0.99
H -1.11 1.20 -1.08
H 1.36 0.87 -1.89
H 0.64 2.06 2.02
H -0.77 1.14 1.57

**NC(=O)C/C=C/c1cccc(Cl)c1, C10H10ClNO**

Harmonic vibrations (cm^-1): 20, 36, 51, 83, 116, 185, 222, 254, 263, 299, 326, 406, 431, 440, 483, 533, 556, 584, 628, 682, 696, 713, 788, 830, 880, 896, 907, 923, 964, 992, 999, 1014, 1092, 1099, 1110, 1119, 1184, 1204, 1236, 1288, 1300, 1334, 1341, 1357, 1372, 1461, 1470, 1511, 1617, 1619, 1642, 1703, 1770, 3054, 3113, 3139, 3154, 3181, 3200, 3208, 3218, 3604, 3744
Zero-point energy: 470 kJ/mol
Entropy at 298.15 K (vibrations below 60 cm^-1 counted as 60): 473.1 J/(mol K)
Rotational constants (GHz): 1.427, 0.267, 0.240

23
NC(=O)C/C=C/c1cccc(Cl)c1 C10H10ClNO
N 1.84 -2.01 -2.11
C 0.70 -2.31 -2.80
O 0.71 -2.91 -3.85
C -0.59 -1.87 -2.13
C -0.48 -0.65 -1.28
C -0.58 -0.66 0.06
C -0.44 0.50 0.95
C -0.29 0.28 2.32
C -0.13 1.35 3.20
C -0.12 2.65 2.73
C -0.27 2.87 1.36
Cl -0.27 4.49 0.76
C -0.44 1.82 0.48
H 1.81 -1.47 -1.27
H 2.72 -2.28 -2.51
H -0.94 -2.71 -1.53
H -1.31 -1.73 -2.93
H -0.27 0.28 -1.79
H -0.77 -1.61 0.55
H -0.30 -0.73 2.70
H -0.01 1.16 4.26
H 0.01 3.49 3.40
H -0.57 2.03 -0.57

**NC(=O)C/C=C\c1cccc(Cl)c1, C10H10ClNO**

Harmonic vibrations (cm^-1): 26, 31, 68, 116, 140, 186, 242, 253, 296, 334, 412, 423, 446, 464, 478, 529, 534, 600, 654, 681, 702, 741, 757, 808, 867, 878, 906, 929, 962, 1000, 1007, 1015, 1052, 1103, 1107, 1126, 1189, 1209, 1224, 1273, 1311, 1323, 1338, 1361, 1427, 1458, 1478, 1517, 1614, 1618, 1642, 1690, 1768, 3067, 3116, 3144, 3165, 3194, 3196, 3212, 3219, 3596, 3735
Zero-point energy: 472 kJ/mol
Entropy at 298.15 K (vibrations below 60 cm^-1 counted as 60): 461.3 J/(mol K)
Rotational constants (GHz): 1.912, 0.293, 0.270

23
NC(=O)C/C=C\c1cccc(Cl)c1 C10H10ClNO
N -1.11 -2.75 -0.80
C -1.85 -2.34 0.26
O -3.03 -2.59 0.37
C -1.12 -1.49 1.30
C 0.37 -1.56 1.28
C 1.22 -0.66 0.77
C 0.90 0.61 0.09
C -0.19 0.75 -0.78
C -0.44 1.98 -1.39
C 0.38 3.07 -1.16
C 1.47 2.92 -0.31
Cl 2.51 4.26 -0.01
C 1.74 1.70 0.31
H -1.54 -3.36 -1.47
H -0.11 -2.63 -0.81
H -1.47 -0.46 1.14
H -1.51 -1.81 2.26
H 0.81 -2.42 1.77
H 2.28 -0.84 0.92
H -0.82 -0.09 -1.01
H -1.28 2.08 -2.07
H 0.20 4.03 -1.63
H 2.59 1.61 0.96

**O=C(O)CC/C=C\Cl, C5H7ClO2**

Harmonic vibrations (cm^-1): 13, 52, 92, 162, 251, 287, 426, 515, 537, 565, 629, 659, 741, 764, 826, 872, 960, 998, 1032, 1095, 1159, 1207, 1233, 1287, 1322, 1343, 1389, 1428, 1466, 1489, 1679, 1816, 3056, 3066, 3102, 3122, 3183, 3230, 3772
Zero-point energy: 304 kJ/mol
Entropy at 298.15 K (vibrations below 60 cm^-1 counted as 60): 389.8 J/(mol K)
Rotational constants (GHz): 4.360, 0.696, 0.657

15
O=C(O)CC/C=C\Cl C5H7ClO2
O 1.04 1.88 -0.66
C 1.56 0.84 -0.36
O 2.79 0.50 -0.79
C 0.97 -0.22 0.52
C -0.47 0.08 0.93
C -1.40 0.06 -0.24
C -2.25 -0.92 -0.55
Cl -2.43 -2.37 0.39
H 3.10 1.24 -1.33
H 1.04 -1.18 -0.01
H 1.62 -0.31 1.39
H -0.78 -0.66 1.66
H -0.50 1.06 1.39
H -1.38 0.90 -0.92
H -2.90 -0.90 -1.41

**C#CCC(=O)/N=C/CCl, C6H6ClNO**

Harmonic vibrations (cm^-1): 20, 40, 82, 88, 162, 188, 313, 323, 343, 437, 468, 601, 655, 666, 703, 770, 836, 911, 960, 980, 1012, 1096, 1187, 1209, 1265, 1283, 1314, 1396, 1460, 1478, 1723, 1776, 2183, 3058, 3082, 3093, 3129, 3175, 3461
Zero-point energy: 281 kJ/mol
Entropy at 298.15 K (vibrations below 60 cm^-1 counted as 60): 419.6 J/(mol K)
Rotational constants (GHz): 2.005, 0.772, 0.589

15
C#CCC(=O)/N=C/CCl C6H6ClNO
C -1.48 2.01 -1.14
C -1.79 0.97 -0.62
C -2.13 -0.30 0.02
C -0.98 -0.87 0.82
O -1.09 -1.28 1.95
N 0.22 -0.97 0.09
C 1.23 -0.34 0.51
C 2.55 -0.46 -0.18
Cl 3.16 1.16 -0.58
H -1.22 2.93 -1.60
H -2.98 -0.18 0.70
H -2.40 -1.03 -0.74
H 1.19 0.32 1.39
H 2.44 -1.03 -1.10
H 3.28 -0.92 0.48